# Bonds broken and formed (computed, isolated molecules, 298.15 K, bond dissociation enthalpies in kJ/mol, ±2 kJ/mol)

N#CC(N)CC(N)=O + OO (hydrogen peroxide) -> N#CC(N)CC(=O)O + NO (hydroxylamine): ΔH -97 kJ/mol
  broken: C-N in N#CC(N)CC(N)=O 421, O-O in OO (hydrogen peroxide) 210
  formed: C-O in N#CC(N)CC(=O)O 462, N-O in NO (hydroxylamine) 266